Conformers (calculated, isolated molecules, atoms numbered as in the SMILES, hydrogens last, ±0.1 kcal/mol)

**CC(=O)C[C@H]1NC(=O)[C@H]1[SiH3]**

conformer: shape | relative energy (kcal/mol)
1: C1-C2-C4-C5 179°; C2-C4-C5-N6 66° | 0.00
2: C1-C2-C4-C5 171°; C2-C4-C5-N6 66° | 0.03
3: C1-C2-C4-C5 169°; C2-C4-C5-N6 -177° | 1.34
4: C1-C2-C4-C5 -176°; C2-C4-C5-N6 -169° | 1.87

**CC(=O)C[C@H]1NC(=O)[C@H]1c1ccco1**

1: C1-C2-C4-C5 176°; C2-C4-C5-N6 64°; C7-C9-C10-C11 -7° | 0.00
2: C1-C2-C4-C5 149°; C2-C4-C5-N6 -170°; C7-C9-C10-C11 -149° | 1.53

**CC(=O)C[C@H]1NC(=O)[C@H]1c1ccncc1**

1: C1-C2-C4-C5 179°; C2-C4-C5-N6 65°; C7-C9-C10-C11 5° | 0.00
2: C1-C2-C4-C5 160°; C2-C4-C5-N6 -175°; C7-C9-C10-C11 -170° | 0.04
3: C1-C2-C4-C5 158°; C2-C4-C5-N6 -174°; C7-C9-C10-C11 -169° | 0.04

**CC(=O)C[C@H]1NC(=O)[C@@H]1c1ccncc1**

1: C1-C2-C4-C5 174°; C2-C4-C5-N6 66°; C7-C9-C10-C11 137° | 0.00
2: C1-C2-C4-C5 179°; C2-C4-C5-N6 65°; C7-C9-C10-C11 15° | 0.12
3: C1-C2-C4-C5 166°; C2-C4-C5-N6 -177°; C7-C9-C10-C11 -141° | 0.83
4: C1-C2-C4-C5 169°; C2-C4-C5-N6 -176°; C7-C9-C10-C11 -140° | 0.86

**CC(=O)N[C@H]1C(=O)N[C@H]1Br**

1: C1-C2-N4-C5 174°; C2-N4-C5-C6 166° | 0.00
2: C1-C2-N4-C5 175°; C2-N4-C5-C6 -29° | 3.32
3: C1-C2-N4-C5 -7°; C2-N4-C5-C6 176° | 3.87
4: C1-C2-N4-C5 12°; C2-N4-C5-C6 88° | 4.21

**CC(=O)N[C@H]1C(=O)N[C@H]1C#N**

1: C1-C2-N4-C5 177°; C2-N4-C5-C6 -175° | 0.00
2: C1-C2-N4-C5 180°; C2-N4-C5-C6 -36° | 2.29
3: C1-C2-N4-C5 174°; C2-N4-C5-C6 -34° | 2.34
4: C1-C2-N4-C5 -2°; C2-N4-C5-C6 154° | 5.01
5: C1-C2-N4-C5 3°; C2-N4-C5-C6 173° | 5.06